Calculated heats of reaction (isolated molecules, 298.15 K, ±0.7 kcal/mol):

reaction,type,reaction enthalpy (kcal/mol)
O=C(OCCCl)OCC(F)(F)F + ClCl (chlorine) -> O=C(OCCCl)OC(Cl)C(F)(F)F + Cl (hydrogen chloride),chlorination of a saturated carbon,-25.3
O=C(OCCCl)OCC(F)(F)F + O (water) -> O=C(O)OCC(F)(F)F + OCCCl,hydrolysis of the C(=O)-O bond,2.2
O=C(OCCCl)OCC(F)(F)F -> C=COC(=O)OCC(F)(F)F + Cl (hydrogen chloride),loss of hydrogen chloride,13.8
O=C(OCCCl)OCC(F)(F)F + O (water) -> O=C(OCCO)OCC(F)(F)F + Cl (hydrogen chloride),exchange of chlorine for hydroxyl,4.3